Computed enthalpies of homolysis of O=[N+]([O-])c1ccco1 (2-nitrofuran) (gas phase, 298.15 K, machine-learned potential, ±1.9 kJ/mol):

| bond | radicals formed | enthalpy of homolysis (kJ/mol) |
| --- | --- | --- |
| C-N | O=[N+][O-] + [c]1ccco1 | 316.0 |
| C-H | O=[N+]([O-])c1c[c]co1 + [H] (hydrogen atom) | 504.6 |
| C-H | O=[N+]([O-])c1cc[c]o1 + [H] (hydrogen atom) | 505.6 |
| C-H | O=[N+]([O-])c1[c]cco1 + [H] (hydrogen atom) | 511.1 |